Bonds broken and formed (computed, gas phase, 298.15 K, bond dissociation enthalpies in kcal/mol, from a machine-learned potential, ±0.6 kcal/mol)

CC(C(=O)O)c1ccc([N+](=O)[O-])cc1 + hydrogen, [H][H] → formic acid, O=CO + CCc1ccc([N+](=O)[O-])cc1
Broken: C-C in CC(C(=O)O)c1ccc([N+](=O)[O-])cc1 77.6, H-H in hydrogen, [H][H] 104.1
Formed: C-H in formic acid, O=CO 98.4, C-H in CCc1ccc([N+](=O)[O-])cc1 86.7
ΔH = 181.7 - 185.1 = -3.4 kcal/mol